Computed reaction energies (isolated molecules, 298.15 K, from a machine-learned potential, ±3 kJ/mol)

reaction: type, heat of reaction (kJ/mol), ΔG (kJ/mol)
CN(C[N+](=O)[O-])C(=O)CS + C (methane) → CCS + CN(C=O)C[N+](=O)[O-]: exchange of groups with methane, 25.2, 15.1